## Calculated bonds broken and formed (isolated molecules, 298.15 K, bond dissociation enthalpies in kJ/mol, ±2 kJ/mol)

CC(O)(C#N)C1CO1 + hydrogen fluoride, F -> fluorooxirane, FC1CO1 + CC(O)C#N: ΔH 52.4 kJ/mol
  broken: C-C in CC(O)(C#N)C1CO1 350.3, F-H in hydrogen fluoride, F 570.3
  formed: C-F in fluorooxirane, FC1CO1 511.6, C-H in CC(O)C#N 356.6

CC(O)(C#N)CC#N + chlorine, ClCl -> hydrogen chloride, Cl + CC(O)(C#N)C(Cl)C#N: ΔH -93.3 kJ/mol
  broken: H-C in CC(O)(C#N)CC#N 401.9, Cl-Cl in chlorine, ClCl 242.0
  formed: H-Cl in hydrogen chloride, Cl 431.1, C-Cl in CC(O)(C#N)C(Cl)C#N 306.1